Calculated isomers (gas phase, 298.15 K)

**C19H21BrN4 (±4 kJ/mol)**

isomer: relative enthalpy (kJ/mol)
- Brc1ccccc1/C=N/c1cnc(CN[C@]23CCC[C@H]2CC3)cn1: 0.0
- Brc1nncn1C#C[C@]12CCCCN[C@@H]1c1ccccc1CCC2: 144.7

**C7H9NO2 (±0.8 kJ/mol)**

- N#C[C@H]1C[C@H](O)CCC1=O: 0.0
- N#C[C@H]1C[C@@H](O)CCC1=O: 6.1

**C7H11NO3S (±0.9 kJ/mol)**

- C=CC[C@H]1NC(=O)[C@@H]1S(C)(=O)=O: 0.0
- C=CC[C@H]1NC(=O)[C@H]1S(C)(=O)=O: 6.8

**C5H8N4O (±1.9 kJ/mol)**

- NC(=O)[C@H](N)n1ccnc1: 0.0
- CC(=O)Nc1cnn(C)n1: 70.3
- NCCc1cnnc(O)n1: 120.3
- CC(=O)[C@H](C)n1ncnn1: 156.1
- CC(C)c1nnnn1C=O: 156.3
- CNc1nnncc1CO: 220.0
- COc1cc(NN)cnn1: 246.9
- NNc1ncccc1NO: 266.3